Vibrations, calculated (gas phase, harmonic)

**NC[C@H](Br)CCl, C3H7BrClN**

Frequencies (harmonic, cm-1): 70, 138, 185, 233, 251, 315, 352, 559, 634, 753, 813, 887, 892, 966, 1084, 1141, 1165, 1211, 1225, 1304, 1358, 1396, 1408, 1486, 1491, 1662, 3062, 3105, 3109, 3115, 3173, 3508, 3602
Zero-point energy: 2.830 eV
Entropy at 298.15 K (vibrations below 60 cm^-1 counted as 60): 369.0 J/(mol K)
Rotational constants (GHz): 2.983, 0.941, 0.773

**NC[C@H](Br)CF, C3H7BrFN**

Frequencies (harmonic, cm-1): 98, 152, 200, 226, 266, 303, 347, 576, 683, 844, 882, 951, 1030, 1047, 1122, 1138, 1183, 1238, 1264, 1336, 1380, 1420, 1436, 1503, 1508, 1657, 3011, 3081, 3088, 3119, 3158, 3518, 3608
Zero-point energy: 2.875 eV
Entropy at 298.15 K (vibrations below 60 cm^-1 counted as 60): 358.6 J/(mol K)
Rotational constants (GHz): 3.211, 1.419, 1.093

**NC[C@H](Br)C[N+](=O)[O-], C3H7BrN2O2**

Frequencies (harmonic, cm-1): 34, 68, 135, 167, 223, 241, 272, 317, 438, 588, 598, 644, 749, 852, 878, 930, 954, 1024, 1104, 1138, 1180, 1226, 1252, 1333, 1346, 1400, 1412, 1428, 1465, 1511, 1613, 1658, 3020, 3085, 3108, 3152, 3189, 3517, 3607
Zero-point energy: 3.153 eV
Entropy at 298.15 K (vibrations below 60 cm^-1 counted as 60): 399.8 J/(mol K)
Rotational constants (GHz): 2.445, 0.736, 0.656

**NC[C@H](Br)Cc1ccc(F)cc1, C9H11BrFN**

Frequencies (harmonic, cm-1): 38, 54, 61, 129, 173, 188, 225, 264, 313, 341, 378, 423, 427, 483, 519, 576, 643, 649, 727, 781, 834, 843, 861, 864, 880, 936, 960, 983, 1012, 1036, 1069, 1113, 1134, 1172, 1177, 1196, 1229, 1240, 1264, 1317, 1322, 1343, 1344, 1390, 1431, 1450, 1487, 1508, 1552, 1643, 1655, 1659, 3012, 3068, 3069, 3104, 3131, 3175, 3188, 3215, 3215, 3502, 3590
Zero-point energy: 5.056 eV
Entropy at 298.15 K (vibrations below 60 cm^-1 counted as 60): 457.5 J/(mol K)
Rotational constants (GHz): 1.900, 0.266, 0.245

**NC[C@H](Br)Cc1ccc(N)cc1, C9H13BrN2**

Frequencies (harmonic, cm-1): 38, 51, 60, 127, 174, 182, 223, 258, 269, 308, 333, 369, 405, 418, 490, 515, 573, 631, 650, 656, 733, 795, 831, 837, 857, 860, 876, 934, 955, 977, 1009, 1035, 1065, 1100, 1134, 1143, 1173, 1197, 1199, 1231, 1242, 1304, 1321, 1342, 1345, 1358, 1391, 1430, 1472, 1486, 1507, 1559, 1633, 1654, 1657, 1675, 3009, 3065, 3068, 3104, 3128, 3162, 3168, 3180, 3186, 3502, 3567, 3591, 3669
Zero-point energy: 5.731 eV
Entropy at 298.15 K (vibrations below 60 cm^-1 counted as 60): 467.2 J/(mol K)
Rotational constants (GHz): 1.880, 0.272, 0.251

**NC[C@H](Br)Cc1ccc([N+](=O)[O-])cc1, C9H11BrN2O2**

Frequencies (harmonic, cm-1): 32, 44, 46, 61, 122, 156, 164, 207, 245, 272, 310, 333, 372, 395, 419, 494, 529, 571, 621, 641, 671, 715, 767, 818, 856, 856, 872, 878, 886, 938, 986, 1001, 1012, 1037, 1071, 1121, 1133, 1135, 1171, 1196, 1197, 1230, 1241, 1320, 1337, 1342, 1349, 1386, 1389, 1431, 1449, 1488, 1508, 1534, 1585, 1649, 1654, 1656, 3015, 3066, 3071, 3104, 3134, 3180, 3194, 3233, 3234, 3503, 3591
Zero-point energy: 5.345 eV
Entropy at 298.15 K (vibrations below 60 cm^-1 counted as 60): 494.5 J/(mol K)
Rotational constants (GHz): 1.632, 0.182, 0.171